**Conformers, calculated (gas phase, atoms numbered as in the SMILES, hydrogens last, ±0.1 kcal/mol)**

**OCCN1C[C@@H]([C@@H](O)[C@@H]2CCCCS2)[C@@H]2SCOC[C@H]21**

| conformer | shape | relative energy (kcal/mol) |
| --- | --- | --- |
| 1 | H21-O1-C2-C3 -39°; O1-C2-C3-N4 55°; C2-C3-N4-C5 80°; C5-C6-C7-O8 57°; C6-C7-O8-H30 -170°; C7 on C9 equatorial; C6 on C15 equatorial; N4 on C20 equatorial; hydrogen bond O1-H···N4 2.20 Å | 0.00 |
| 2 | H21-O1-C2-C3 33°; O1-C2-C3-N4 -54°; C2-C3-N4-C5 -74°; C5-C6-C7-O8 59°; C6-C7-O8-H30 -57°; hydrogen bond O1-H···N4 2.20 Å | 2.32 |
| 3 | H21-O1-C2-C3 -173°; O1-C2-C3-N4 -172°; C2-C3-N4-C5 74°; C5-C6-C7-O8 174°; C6-C7-O8-H30 175°; C7 on C9 equatorial; C6 on C15 equatorial; N4 on C20 equatorial | 3.03 |
| 4 | H21-O1-C2-C3 67°; O1-C2-C3-N4 178°; C2-C3-N4-C5 -144°; C5-C6-C7-O8 56°; C6-C7-O8-H30 -174°; C7 on C9 equatorial; C6 on C15 equatorial; N4 on C20 equatorial | 3.82 |
| 5 | H21-O1-C2-C3 64°; O1-C2-C3-N4 -177°; C2-C3-N4-C5 73°; C5-C6-C7-O8 57°; C6-C7-O8-H30 -174°; C7 on C9 equatorial; C6 on C15 equatorial; N4 on C20 equatorial | 4.67 |

**OCCN1C[C@@H]([C@@H](O)[C@@H]2CCCCS2)[C@H]2SCOC[C@H]21**

| conformer | shape | relative energy (kcal/mol) |
| --- | --- | --- |
| 1 | H21-O1-C2-C3 42°; O1-C2-C3-N4 -51°; C2-C3-N4-C5 132°; C5-C6-C7-O8 -179°; C6-C7-O8-H30 176°; C7 on C9 equatorial; C6 on C15 equatorial; N4 on C20 axial; hydrogen bond O1-H···N4 2.20 Å | 0.00 |
| 2 | H21-O1-C2-C3 42°; O1-C2-C3-N4 -52°; C2-C3-N4-C5 133°; C5-C6-C7-O8 177°; C6-C7-O8-H30 -179°; C7 on C9 equatorial; C6 on C15 equatorial; N4 on C20 axial; hydrogen bond O1-H···N4 2.22 Å | 3.06 |
| 3 | H21-O1-C2-C3 -180°; O1-C2-C3-N4 -180°; C2-C3-N4-C5 127°; C5-C6-C7-O8 -177°; C6-C7-O8-H30 177°; C7 on C9 equatorial; C6 on C15 equatorial; N4 on C20 axial | 3.27 |
| 4 | H21-O1-C2-C3 177°; O1-C2-C3-N4 -70°; C2-C3-N4-C5 -156°; C5-C6-C7-O8 59°; C6-C7-O8-H30 57°; hydrogen bond O8-H···O18 1.98 Å | 6.48 |
| 5 | H21-O1-C2-C3 -36°; O1-C2-C3-N4 117°; C2-C3-N4-C5 163°; C5-C6-C7-O8 177°; C6-C7-O8-H30 -176°; C7 on C9 equatorial; C6 on C15 equatorial; N4 on C20 axial; hydrogen bond O1-H···O18 1.96 Å | 6.98 |

**OCCN1C[C@@H]([C@@H](O)[C@H]2CCCCS2)[C@@H]2SCOC[C@@H]21**

| conformer | shape | relative energy (kcal/mol) |
| --- | --- | --- |
| 1 | H21-O1-C2-C3 38°; O1-C2-C3-N4 -51°; C2-C3-N4-C5 152°; C5-C6-C7-O8 174°; C6-C7-O8-H30 69°; hydrogen bond O1-H···N4 2.20 Å | 0.00 |
| 2 | H21-O1-C2-C3 -39°; O1-C2-C3-N4 55°; C2-C3-N4-C5 76°; C5-C6-C7-O8 67°; C6-C7-O8-H30 72°; hydrogen bond O1-H···N4 2.24 Å | 1.67 |
| 3 | H21-O1-C2-C3 180°; O1-C2-C3-N4 -74°; C2-C3-N4-C5 74°; C5-C6-C7-O8 178°; C6-C7-O8-H30 -51° | 3.62 |
| 4 | H21-O1-C2-C3 68°; O1-C2-C3-N4 174°; C2-C3-N4-C5 -174°; C5-C6-C7-O8 59°; C6-C7-O8-H30 -24°; hydrogen bond O8-H···N4 2.08 Å | 3.77 |
| 5 | H21-O1-C2-C3 177°; O1-C2-C3-N4 72°; C2-C3-N4-C5 163°; C5-C6-C7-O8 -174°; C6-C7-O8-H30 -39° | 4.77 |

**CN(C)[C@@H]1C=CCC1**

| conformer | shape | relative energy (kcal/mol) |
| --- | --- | --- |
| 1 | C1-N2-C4-C5 -170° | 0.00 |
| 2 | C1-N2-C4-C5 -175° | 0.41 |
| 3 | C1-N2-C4-C5 -62° | 0.44 |

**NCc1ccc(S(=O)(=O)NC(=O)O)cn1**

| conformer | shape | relative energy (kcal/mol) |
| --- | --- | --- |
| 1 | H16-N1-C2-C3 64°; N1-C2-C3-C4 -130°; C5-C6-S7-O8 24°; C6-S7-N10-C11 64°; S7-N10-C11-O12 -3° | 0.00 |
| 2 | H16-N1-C2-C3 165°; N1-C2-C3-C4 -18°; C5-C6-S7-O8 -157°; C6-S7-N10-C11 64°; S7-N10-C11-O12 -3° | 0.42 |
| 3 | H16-N1-C2-C3 -56°; N1-C2-C3-C4 -179°; C5-C6-S7-O8 23°; C6-S7-N10-C11 -65°; S7-N10-C11-O12 5° | 0.92 |
| 4 | H16-N1-C2-C3 -64°; N1-C2-C3-C4 137°; C5-C6-S7-O8 27°; C6-S7-N10-C11 76°; S7-N10-C11-O12 -157°; hydrogen bond O13-H···O8 1.80 Å | 1.23 |
| 5 | H16-N1-C2-C3 -53°; N1-C2-C3-C4 -132°; C5-C6-S7-O8 16°; C6-S7-N10-C11 71°; S7-N10-C11-O12 174° | 1.35 |

**c1cc2ccc3c(c2nn1)CSCS3**

| conformer | shape | relative energy (kcal/mol) |
| --- | --- | --- |
| 1 | differs in other angles | 0.00 |
| 2 | differs in other angles | 1.09 |